**Bond dissociation enthalpy by substituent (calculated, gas phase, 298.15 K, ±0.5 kcal/mol)**

| substituent | molecule | product | bond dissociation enthalpy (kcal/mol) |
| --- | --- | --- | --- |
| ethynyl | C#CCOc1cccc(F)c1 | C#C[CH2] + [O]c1cccc(F)c1 | 53.3 |
| cyano | N#CCOc1cccc(F)c1 | [CH2]C#N + [O]c1cccc(F)c1 | 55.1 |
| phenyl | Fc1cccc(OCc2ccccc2)c1 | [O]c1cccc(F)c1 + [CH2]c1ccccc1 | 55.2 |
| cyclopropyl | Fc1cccc(OCC2CC2)c1 | [O]c1cccc(F)c1 + [CH2]C1CC1 | 65.5 |
| amino | NCOc1cccc(F)c1 | [CH2]N + [O]c1cccc(F)c1 | 66.0 |
| chloro | Fc1cccc(OCCl)c1 | [O]c1cccc(F)c1 + [CH2]Cl | 66.0 |
| methylsulfonyl | CS(=O)(=O)COc1cccc(F)c1 | [CH2]S(C)(=O)=O + [O]c1cccc(F)c1 | 66.2 |
| methyl | CCOc1cccc(F)c1 | [CH2]C + [O]c1cccc(F)c1 | 68.3 |
| isopropyl | CC(C)COc1cccc(F)c1 | [CH2]C(C)C + [O]c1cccc(F)c1 | 69.0 |
| hydroxymethyl | OCCOc1cccc(F)c1 | [CH2]CO + [O]c1cccc(F)c1 | 69.3 |
| aminomethyl | NCCOc1cccc(F)c1 | [CH2]CN + [O]c1cccc(F)c1 | 69.3 |
| acetoxy | CC(=O)OCOc1cccc(F)c1 | [CH2]OC(C)=O + [O]c1cccc(F)c1 | 69.8 |

| substituent | molecule | product | bond dissociation enthalpy (kcal/mol) |
| --- | --- | --- | --- |
| dimethylamino | CN(C)c1cncc(N)c1 | CN(C)c1[c]ncc(N)c1 + [H] | 105.3 |
| carbamoyl | NC(=O)c1cncc(N)c1 | NC(=O)c1[c]ncc(N)c1 + [H] | 105.8 |
| methoxy | COc1cncc(N)c1 | COc1[c]ncc(N)c1 + [H] | 106.6 |
| hydroxy | Nc1cncc(O)c1 | Nc1cn[c]c(O)c1 + [H] | 107.2 |
| methylthio | CSc1cncc(N)c1 | CSc1[c]ncc(N)c1 + [H] | 107.2 |
| amino | Nc1cncc(N)c1 | Nc1[c]ncc(N)c1 + [H] | 107.4 |
| ethyl | CCc1cncc(N)c1 | CCc1[c]ncc(N)c1 + [H] | 107.8 |
| formyl | Nc1cncc(C=O)c1 | Nc1cn[c]c(C=O)c1 + [H] | 108.5 |
| trifluoromethyl | Nc1cncc(C(F)(F)F)c1 | Nc1cn[c]c(C(F)(F)F)c1 + [H] | 109.1 |
| fluoro | Nc1cncc(F)c1 | Nc1cn[c]c(F)c1 + [H] | 109.2 |
| ethynyl | C#Cc1cncc(N)c1 | C#Cc1[c]ncc(N)c1 + [H] | 109.3 |
| carboxy | Nc1cncc(C(=O)O)c1 | Nc1cn[c]c(C(=O)O)c1 + [H] | 109.4 |

| substituent | molecule | product | bond dissociation enthalpy (kcal/mol) |
| --- | --- | --- | --- |
| tert-butyl | CC(C)(C)CCCCCl | [CH2]CC(C)(C)C + [CH2]CCl | 88.5 |
| methylthio | CSCCCCCl | [CH2]CSC + [CH2]CCl | 88.6 |
| H | CCCCCl | [CH2]C + [CH2]CCl | 88.6 |
| ethyl | CCCCCCCl | [CH2]CCC + [CH2]CCl | 88.9 |
| cyclopropyl | ClCCCCC1CC1 | [CH2]CCl + [CH2]CC1CC1 | 89.1 |
| benzyl | ClCCCCCc1ccccc1 | [CH2]CCl + [CH2]CCc1ccccc1 | 89.1 |
| hydroxymethyl | OCCCCCCl | [CH2]CCO + [CH2]CCl | 89.2 |
| amino | NCCCCCl | [CH2]CN + [CH2]CCl | 89.5 |
| methoxycarbonyl | COC(=O)CCCCCl | [CH2]CC(=O)OC + [CH2]CCl | 89.7 |
| cyano | N#CCCCCCl | [CH2]CC#N + [CH2]CCl | 90.8 |
| nitro | O=[N+]([O-])CCCCCl | [CH2]C[N+](=O)[O-] + [CH2]CCl | 91.1 |
| methylsulfonyloxy | CS(=O)(=O)OCCCCCl | [CH2]COS(C)(=O)=O + [CH2]CCl | 91.4 |